**Electron affinities of radicals, calculated (isolated molecules, 298.15 K, from a machine-learned potential, ±0.02 eV)**

radical	anion	electron affinity (eV)
[CH2]C(=O)C1CC(C#N)CCC1=O	[CH2-]C(=O)C1CC(C#N)CCC1=O	2.688
CC(=O)[C]1CC(C#N)CCC1=O	CC(=O)[C-]1CC(C#N)CCC1=O	3.073
CC(=O)C1C[C](C#N)CCC1=O	CC(=O)C1C[C-](C#N)CCC1=O	1.914
CC(=O)C1CC(C#N)C[CH]C1=O	CC(=O)C1CC(C#N)C[CH-]C1=O	2.519
CSc1ccnc([O])n1	CSc1ccnc([O-])n1	3.311